Conformers, computed (isolated molecules, atoms numbered as in the SMILES, hydrogens last, ±0.1 kcal/mol):

C[C@H](CO)[C@]1(O)CCSCC[C@H]1NN:

conformer: shape, relative energy (kcal/mol)
1: C1-C2-C3-O4 160°; C2-C3-O4-H21 49°; C1-C2-C5-O6 177°; C2-C5-O6-H22 -174°; C11-C12-N13-N14 71°; hydrogen bond O4-H···O6 1.93 Å; hydrogen bond N14-H···O6 2.20 Å, 0.00
2: C1-C2-C3-O4 71°; C2-C3-O4-H21 -72°; C1-C2-C5-O6 179°; C2-C5-O6-H22 74°; C11-C12-N13-N14 61°, 3.49
3: C1-C2-C3-O4 165°; C2-C3-O4-H21 40°; C1-C2-C5-O6 -179°; C2-C5-O6-H22 -156°; C11-C12-N13-N14 -53°; hydrogen bond O4-H···O6 1.88 Å, 3.53
4: C1-C2-C3-O4 63°; C2-C3-O4-H21 -65°; C1-C2-C5-O6 -42°; C2-C5-O6-H22 -169°; C11-C12-N13-N14 -57°, 4.47
5: C1-C2-C3-O4 164°; C2-C3-O4-H21 68°; C1-C2-C5-O6 75°; C2-C5-O6-H22 -79°; C11-C12-N13-N14 -58°, 4.53

C[C@H](CO)[C@]1(O)CCSCC[C@@H]1NN:

1: C1-C2-C3-O4 -56°; C2-C3-O4-H21 -49°; C1-C2-C5-O6 -64°; C2-C5-O6-H22 -44°; C11-C12-N13-N14 67°, 0.00
2: C1-C2-C3-O4 157°; C2-C3-O4-H21 78°; C1-C2-C5-O6 59°; C2-C5-O6-H22 -55°; C11-C12-N13-N14 72°, 0.93
3: C1-C2-C3-O4 154°; C2-C3-O4-H21 15°; C1-C2-C5-O6 43°; C2-C5-O6-H22 60°; C11-C12-N13-N14 57°, 2.28
4: C1-C2-C3-O4 -68°; C2-C3-O4-H21 -14°; C1-C2-C5-O6 58°; C2-C5-O6-H22 146°; C11-C12-N13-N14 156°; hydrogen bond O4-H···O6 1.83 Å; hydrogen bond N13-H···O4 2.24 Å, 4.03
5: C1-C2-C3-O4 -67°; C2-C3-O4-H21 74°; C1-C2-C5-O6 53°; C2-C5-O6-H22 53°; C11-C12-N13-N14 65°; hydrogen bond O6-H···O4 2.05 Å, 4.24

C[C@H](CO)[C@@]1(O)CCSCC[C@H]1NN:

1: C1-C2-C3-O4 -61°; C2-C3-O4-H21 -34°; C1-C2-C5-O6 55°; C2-C5-O6-H22 167°; C11-C12-N13-N14 -66°; hydrogen bond O4-H···O6 1.94 Å, 0.00
2: C1-C2-C3-O4 170°; C2-C3-O4-H21 57°; C1-C2-C5-O6 -47°; C2-C5-O6-H22 54°; C11-C12-N13-N14 -68°, 1.08
3: C1-C2-C3-O4 55°; C2-C3-O4-H21 175°; C1-C2-C5-O6 -62°; C2-C5-O6-H22 -72°; C11-C12-N13-N14 -166°, 1.95
4: C1-C2-C3-O4 150°; C2-C3-O4-H21 80°; C1-C2-C5-O6 -66°; C2-C5-O6-H22 165°; C11-C12-N13-N14 -76°, 1.97
5: C1-C2-C3-O4 60°; C2-C3-O4-H21 -75°; C1-C2-C5-O6 171°; C2-C5-O6-H22 163°; C11-C12-N13-N14 -71°, 2.47

C[C@H](CO)[C@@]1(O)CCSCC[C@@H]1NN:

1: C1-C2-C3-O4 166°; C2-C3-O4-H21 -18°; C1-C2-C5-O6 -57°; C2-C5-O6-H22 -72°; C11-C12-N13-N14 -64°, 0.00
2: C1-C2-C3-O4 -60°; C2-C3-O4-H21 -37°; C1-C2-C5-O6 61°; C2-C5-O6-H22 -132°; C11-C12-N13-N14 72°; hydrogen bond O4-H···O6 1.93 Å, 0.76
3: C1-C2-C3-O4 -65°; C2-C3-O4-H21 169°; C1-C2-C5-O6 -61°; C2-C5-O6-H22 -73°; C11-C12-N13-N14 -61°, 2.26
4: C1-C2-C3-O4 71°; C2-C3-O4-H21 66°; C1-C2-C5-O6 -174°; C2-C5-O6-H22 -88°; C11-C12-N13-N14 -59°, 2.89
5: C1-C2-C3-O4 58°; C2-C3-O4-H21 -180°; C1-C2-C5-O6 -54°; C2-C5-O6-H22 -75°; C11-C12-N13-N14 -61°, 2.94